Computed bond lengths and angles (gas phase, atoms numbered as in the SMILES, hydrogens last):

**CC(=O)C[C@H]1[C@@H]2[C@@H](B(O)O)[C@H]12**

bond: length (Å)
- C1-C2: 1.506
- C2=O3: 1.211
- C2-C4: 1.516
- C4-C5: 1.513
- C5-C6: 1.493
- C6-C7: 1.503
- C7-B8: 1.561
- B8-O9: 1.362
- B8-O10: 1.366
- C7-C11: 1.504
- C11-C5: 1.498
- C11-C6: 1.481

angle: value (degrees)
- C1-C2-O3: 122.1
- C1-C2-C4: 117.0
- O3-C2-C4: 120.9
- C2-C4-C5: 109.8
- C4-C5-C6: 118.7
- C4-C5-C11: 119.2
- C6-C5-C11: 59.4
- C5-C6-C7: 99.1
- C5-C6-C11: 60.5
- C7-C6-C11: 60.5
- C6-C7-B8: 117.7
- C6-C7-C11: 59.0
- B8-C7-C11: 117.6
- C7-B8-O9: 118.6

**CC(=O)C[C@@H]1[C@H]2[C@H](CC#N)[C@@H]12**

bond: length (Å)
- C1-C2: 1.507
- C2=O3: 1.210
- C2-C4: 1.517
- C4-C5: 1.502
- C5-C6: 1.494
- C6-C7: 1.492
- C7-C8: 1.516
- C8-C9: 1.464
- C9#N10: 1.156
- C7-C11: 1.489
- C11-C5: 1.491
- C11-C6: 1.501

angle: value (degrees)
- C1-C2-O3: 122.1
- C1-C2-C4: 116.0
- O3-C2-C4: 121.9
- C2-C4-C5: 113.2
- C4-C5-C6: 118.0
- C4-C5-C11: 118.0
- C6-C5-C11: 60.4
- C5-C6-C7: 98.4
- C5-C6-C11: 59.7
- C7-C6-C11: 59.7
- C6-C7-C8: 119.4
- C6-C7-C11: 60.5
- C8-C7-C11: 119.3
- C7-C8-C9: 112.7

**CC(=O)N[C@@H]1[C@@H]2[C@H](OC(C)=O)[C@H]12**

bond: length (Å)
- C1-C2: 1.509
- C2=O3: 1.219
- C2-N4: 1.360
- N4-C5: 1.432
- C5-C6: 1.491
- C6-C7: 1.474
- C7-O8: 1.434
- O8-C9: 1.356
- C9-C10: 1.499
- C9=O11: 1.201
- C7-C12: 1.470
- C12-C5: 1.487
- C12-C6: 1.538

angle: value (degrees)
- C1-C2-O3: 121.9
- C1-C2-N4: 115.2
- O3-C2-N4: 122.9
- C2-N4-C5: 121.4
- N4-C5-C6: 123.4
- N4-C5-C12: 122.4
- C6-C5-C12: 62.2
- C5-C6-C7: 99.8
- C5-C6-C12: 58.8
- C7-C6-C12: 58.4
- C6-C7-O8: 120.8
- C6-C7-C12: 63.0
- O8-C7-C12: 118.2
- C7-O8-C9: 114.5

**CC(=O)O[C@H]1[C@@H]2[C@@H](C(N)=O)[C@H]12**

bond: length (Å)
- C1-C2: 1.498
- C2=O3: 1.201
- C2-O4: 1.355
- O4-C5: 1.410
- C5-C6: 1.485
- C6-C7: 1.491
- C7-C8: 1.500
- C8-N9: 1.357
- C8=O10: 1.215
- C7-C11: 1.493
- C11-C5: 1.480
- C11-C6: 1.494

angle: value (degrees)
- C1-C2-O3: 126.1
- C1-C2-O4: 110.5
- O3-C2-O4: 123.3
- C2-O4-C5: 114.8
- O4-C5-C6: 115.7
- O4-C5-C11: 113.0
- C6-C5-C11: 60.5
- C5-C6-C7: 97.8
- C5-C6-C11: 59.6
- C7-C6-C11: 60.0
- C6-C7-C8: 115.1
- C6-C7-C11: 60.1
- C8-C7-C11: 114.9
- C7-C8-N9: 114.6

**CC(=O)O[C@@H]1[C@H]2[C@H](CO)[C@@H]12**

bond: length (Å)
- C1-C2: 1.498
- C2=O3: 1.201
- C2-O4: 1.355
- O4-C5: 1.411
- C5-C6: 1.481
- C6-C7: 1.492
- C7-C8: 1.503
- C8-O9: 1.418
- C7-C10: 1.496
- C10-C5: 1.485
- C10-C6: 1.503

angle: value (degrees)
- C1-C2-O3: 126.0
- C1-C2-O4: 110.6
- O3-C2-O4: 123.4
- C2-O4-C5: 114.9
- O4-C5-C6: 113.1
- O4-C5-C10: 116.0
- C6-C5-C10: 60.9
- C5-C6-C7: 98.2
- C5-C6-C10: 59.7
- C7-C6-C10: 59.9
- C6-C7-C8: 118.0
- C6-C7-C10: 60.4
- C8-C7-C10: 117.4
- C7-C8-O9: 112.2